Electron affinities of radicals, computed (gas phase, 298.15 K, machine-learned potential, ±0.6 kcal/mol):

radical: anion; electron affinity (kcal/mol)
- [CH2]C(=O)OC1CCN(C(F)(F)F)CC1: [CH2-]C(=O)OC1CCN(C(F)(F)F)CC1; 47.7
- [NH]C(=O)c1cc(C(=O)O)cc(S)n1: [NH-]C(=O)c1cc(C(=O)O)cc(S)n1; 76.4
- NC(=O)c1cc(C([O])=O)cc(S)n1: NC(=O)c1cc(C(=O)[O-])cc(S)n1; 95.9
- NC(=O)c1cc(C(=O)O)cc([S])n1: NC(=O)c1cc(C(=O)O)cc([S-])n1; 73.6
- [C]#CCC(=NO)c1cccs1: [C-]#CCC(=NO)c1cccs1; 73.7
- C#CCC(=N[O])c1cccs1: C#CCC(=N[O-])c1cccs1; 53.2
- CC1[CH]C(=O)N(F)C1: CC1[CH-]C(=O)N(F)C1; 49.3
- [O]C(=O)C(Nc1cccs1)B(O)O: O=C([O-])C(Nc1cccs1)B(O)O; 105.5
- O=C(O)[C](Nc1cccs1)B(O)O: O=C(O)[C-](Nc1cccs1)B(O)O; 52.9
- O=C(O)C([N]c1cccs1)B(O)O: O=C(O)C([N-]c1cccs1)B(O)O; 56.9
- C=CC([N]C(C)=O)OC(=O)COC(F)(F)F: C=CC([N-]C(C)=O)OC(=O)COC(F)(F)F; 80.8
- [CH2]C(=O)NC(C=C)OC(=O)COC(F)(F)F: C=CC(NC([CH2-])=O)OC(=O)COC(F)(F)F; 50.5
- C=CC(NC(C)=O)OC(=O)[CH]OC(F)(F)F: C=CC(NC(C)=O)OC(=O)[CH-]OC(F)(F)F; 58.8
- [C]#Cc1cccc(CN)c1: [C-]#Cc1cccc(CN)c1; 74.5
- C#Cc1cccc(C[NH])c1: C#Cc1cccc(C[NH-])c1; 26.0